# Computed bond dissociation enthalpies (isolated molecules, 298.15 K, ±1.8 kJ/mol)

## chloromethylcyclohexane (ClCC1CCCCC1)

{"bond": "C-Cl", "radicals_formed": "chlorine atom ([Cl]) + [CH2]C1CCCCC1", "bond_dissociation_enthalpy_kj_per_mol": 357}
{"bond": "C-C", "radicals_formed": "[CH2]Cl + [CH]1CCCCC1", "bond_dissociation_enthalpy_kj_per_mol": 371}
{"bond": "C-H", "radicals_formed": "Cl[CH]C1CCCCC1 + hydrogen atom ([H])", "bond_dissociation_enthalpy_kj_per_mol": 409}
{"bond": "C-H", "radicals_formed": "ClC[C]1CCCCC1 + hydrogen atom ([H])", "bond_dissociation_enthalpy_kj_per_mol": 399}
{"bond": "C-H", "radicals_formed": "ClCC1[CH]CCCC1 + hydrogen atom ([H])", "bond_dissociation_enthalpy_kj_per_mol": 416}
{"bond": "C-H", "radicals_formed": "ClCC1C[CH]CCC1 + hydrogen atom ([H])", "bond_dissociation_enthalpy_kj_per_mol": 415}
{"bond": "C-H", "radicals_formed": "ClCC1CC[CH]CC1 + hydrogen atom ([H])", "bond_dissociation_enthalpy_kj_per_mol": 415}

## COC(=O)CSC

{"bond": "C-O", "radicals_formed": "methyl radical ([CH3]) + CSCC([O])=O", "bond_dissociation_enthalpy_kj_per_mol": 355}
{"bond": "C-O", "radicals_formed": "methoxy radical (C[O]) + CSC[C]=O", "bond_dissociation_enthalpy_kj_per_mol": 417}
{"bond": "C-C", "radicals_formed": "CO[C]=O + [CH2]SC", "bond_dissociation_enthalpy_kj_per_mol": 355}
{"bond": "C-S", "radicals_formed": "[CH2]C(=O)OC + C[S]", "bond_dissociation_enthalpy_kj_per_mol": 286}
{"bond": "C-S", "radicals_formed": "COC(=O)C[S] + methyl radical ([CH3])", "bond_dissociation_enthalpy_kj_per_mol": 315}
{"bond": "C-H", "radicals_formed": "[CH2]OC(=O)CSC + hydrogen atom ([H])", "bond_dissociation_enthalpy_kj_per_mol": 416}
{"bond": "C-H", "radicals_formed": "COC(=O)[CH]SC + hydrogen atom ([H])", "bond_dissociation_enthalpy_kj_per_mol": 360}
{"bond": "C-H", "radicals_formed": "[CH2]SCC(=O)OC + hydrogen atom ([H])", "bond_dissociation_enthalpy_kj_per_mol": 396}

## OCc1ccn[nH]1

{"bond": "C-O", "radicals_formed": "hydroxyl radical ([OH]) + [CH2]c1ccn[nH]1", "bond_dissociation_enthalpy_kj_per_mol": 340}
{"bond": "C-C", "radicals_formed": "[CH2]O + [c]1ccn[nH]1", "bond_dissociation_enthalpy_kj_per_mol": 448}
{"bond": "O-H", "radicals_formed": "[O]Cc1ccn[nH]1 + hydrogen atom ([H])", "bond_dissociation_enthalpy_kj_per_mol": 441}
{"bond": "C-H", "radicals_formed": "O[CH]c1ccn[nH]1 + hydrogen atom ([H])", "bond_dissociation_enthalpy_kj_per_mol": 354}
{"bond": "C-H", "radicals_formed": "OCc1[c]cn[nH]1 + hydrogen atom ([H])", "bond_dissociation_enthalpy_kj_per_mol": 504}
{"bond": "C-H", "radicals_formed": "OCc1c[c]n[nH]1 + hydrogen atom ([H])", "bond_dissociation_enthalpy_kj_per_mol": 491}
{"bond": "N-H", "radicals_formed": "OCC1=CC=N[N]1 + hydrogen atom ([H])", "bond_dissociation_enthalpy_kj_per_mol": 454}